**Effects of one substituent, computed (isolated molecules, 298.15 K, from a machine-learned potential, ±0.5 kcal/mol)**

**Bond dissociation enthalpy**

substituent: molecule, product, bond dissociation enthalpy (kcal/mol)
- propynyl: C=CC(C#CC)OC(=O)Cc1ccc(C)cc1, C=CC(C#CC)O[C]=O + [CH2]c1ccc(C)cc1, 80.2
- acetamido: C=CC(NC(C)=O)OC(=O)Cc1ccc(C)cc1, C=CC(NC(C)=O)O[C]=O + [CH2]c1ccc(C)cc1, 80.8
- chloromethyl: C=CC(CCl)OC(=O)Cc1ccc(C)cc1, C=CC(CCl)O[C]=O + [CH2]c1ccc(C)cc1, 81.0
- isopropenyl: C=CC(OC(=O)Cc1ccc(C)cc1)C(=C)C, C=CC(O[C]=O)C(=C)C + [CH2]c1ccc(C)cc1, 81.2
- H: C=CCOC(=O)Cc1ccc(C)cc1, C=CCO[C]=O + [CH2]c1ccc(C)cc1, 81.2
- cyclobutyl: C=CC(OC(=O)Cc1ccc(C)cc1)C1CCC1, C=CC(O[C]=O)C1CCC1 + [CH2]c1ccc(C)cc1, 81.4

- 4-methoxyphenyl: COc1ccc(C2CCC=C2CF)cc1, COc1ccc(C2CC[C]=C2CF)cc1 + [H], 113.7
- vinyl: C=CC1CCC=C1CF, C=CC1CC[C]=C1CF + [H], 113.8
- propynyl: CC#CC1CCC=C1CF, CC#CC1CC[C]=C1CF + [H], 113.9
- silyl: FCC1=CCCC1[SiH3], FCC1=[C]CCC1[SiH3] + [H], 114.1
- H: FCC1=CCCC1, FCC1=[C]CCC1 + [H], 114.2
- formyl: O=CC1CCC=C1CF, O=CC1CC[C]=C1CF + [H], 114.4
- trifluoromethoxy: FCC1=CCCC1OC(F)(F)F, FCC1=[C]CCC1OC(F)(F)F + [H], 114.5
- methylsulfonyl: CS(=O)(=O)C1CCC=C1CF, CS(=O)(=O)C1CC[C]=C1CF + [H], 114.8

**Loss of water**

substituent: molecule, product, reaction enthalpy (kcal/mol)
- 4-(trifluoromethyl)phenyl: C#CC(O)Cc1ccc(C(F)(F)F)cc1, C#CC=Cc1ccc(C(F)(F)F)cc1 + O, 4.2
- formyl: C#CC(O)CC=O, C#CC=CC=O + O, 4.6
- methyl: C#CC(O)CC, C#CC=CC + O, 4.9
- acetyl: C#CC(O)CC(C)=O, C#CC=CC(C)=O + O, 6.6
- carboxy: C#CC(O)CC(=O)O, C#CC=CC(=O)O + O, 6.6
- cyanomethyl: C#CC(O)CCC#N, C#CC=CCC#N + O, 7.7
- H: C#CC(C)O, C#CC=C + O, 8.3
- methoxymethyl: C#CC(O)CCOC, C#CC=CCOC + O, 8.4
- difluoromethyl: C#CC(O)CC(F)F, C#CC=CC(F)F + O, 9.0